Bond dissociation enthalpies of CSc1cocc1CN, computed (isolated molecules, 298.15 K, from a machine-learned potential, ±0.5 kcal/mol)

bond	radicals formed	bond dissociation enthalpy (kcal/mol)
C-S	methyl radical, [CH3] + NCc1cocc1[S]	64.2
C-S	C[S] + NCc1[c]coc1	93.7
C-C	CSc1[c]coc1 + [CH2]N	104.3
C-N	[CH2]c1cocc1SC + amino radical, [NH2]	74.4
C-H	[CH2]Sc1cocc1CN + hydrogen atom, [H]	95.2
C-H	CSc1[c]occ1CN + hydrogen atom, [H]	120.2
C-H	CSc1co[c]c1CN + hydrogen atom, [H]	118.9
C-H	CSc1cocc1[CH]N + hydrogen atom, [H]	82.5
N-H	CSc1cocc1C[NH] + hydrogen atom, [H]	100.3